## Conformers (computed, isolated molecules, atoms numbered as in the SMILES, hydrogens last, ±0.1 kcal/mol)

### CS(=O)(=O)C[C@H](CN)CCl

conformer: shape | energy above the lowest (kcal/mol)
- 1: C1-S2-C5-C6 177°; S2-C5-C6-C7 -154°; C5-C6-C7-N8 61°; C6-C7-N8-H19 69°; C5-C6-C9-Cl10 64° | 0.00
- 2: C1-S2-C5-C6 168°; S2-C5-C6-C7 53°; C5-C6-C7-N8 53°; C6-C7-N8-H19 -89°; C5-C6-C9-Cl10 -60°; hydrogen bond N8-H···O4 2.23 Å | 0.13

### CS(=O)(=O)CC(CN)CN

- 1: C1-S2-C5-C6 180°; S2-C5-C6-C7 86°; C5-C6-C7-N8 68°; C6-C7-N8-H19 -163°; C5-C6-C9-N10 -171° | 0.00
- 2: C1-S2-C5-C6 -165°; S2-C5-C6-C7 177°; C5-C6-C7-N8 -57°; C6-C7-N8-H19 -69°; C5-C6-C9-N10 -50° | 0.45
- 3: C1-S2-C5-C6 -168°; S2-C5-C6-C7 157°; C5-C6-C7-N8 -63°; C6-C7-N8-H19 -69°; C5-C6-C9-N10 169° | 0.57
- 4: C1-S2-C5-C6 48°; S2-C5-C6-C7 -173°; C5-C6-C7-N8 62°; C6-C7-N8-H19 76°; C5-C6-C9-N10 -83°; hydrogen bond N10-H···O4 2.07 Å | 0.66
- 5: C1-S2-C5-C6 -176°; S2-C5-C6-C7 -146°; C5-C6-C7-N8 -66°; C6-C7-N8-H19 65°; C5-C6-C9-N10 50° | 1.08

### CS(=O)(=O)C[C@H](CN)[N+](=O)[O-]

- 1: C1-S2-C5-C6 -167°; S2-C5-C6-C7 -61°; C5-C6-C7-N8 -49°; C6-C7-N8-H20 96°; C5-C6-N9-O10 179° | 0.00
- 2: C1-S2-C5-C6 -70°; S2-C5-C6-C7 -162°; C5-C6-C7-N8 65°; C6-C7-N8-H20 77°; C5-C6-N9-O10 -138° | 1.09
- 3: C1-S2-C5-C6 98°; S2-C5-C6-C7 -69°; C5-C6-C7-N8 -42°; C6-C7-N8-H20 177°; C5-C6-N9-O10 -108°; hydrogen bond N8-H···O11 2.28 Å | 1.51
- 4: C1-S2-C5-C6 160°; S2-C5-C6-C7 51°; C5-C6-C7-N8 54°; C6-C7-N8-H20 151°; C5-C6-N9-O10 146°; hydrogen bond N8-H···O4 2.27 Å | 1.91
- 5: C1-S2-C5-C6 -171°; S2-C5-C6-C7 -83°; C5-C6-C7-N8 177°; C6-C7-N8-H20 -63°; C5-C6-N9-O10 -148° | 2.11